**Computed bond strengths (gas phase, 298.15 K, some bonds left out, ±0.5 kcal/mol)**

COCC(CO)c1ccco1

bond: radicals formed, bond dissociation enthalpy (kcal/mol)
C-C: [CH2]OC + OC[CH]c1ccco1, 73.1
C-C: COC[CH]c1ccco1 + [CH2]O, 73.8
C-H: COC[C](CO)c1ccco1 + hydrogen atom ([H]), 84.7
C-O: methyl radical ([CH3]) + [O]CC(CO)c1ccco1, 85.0
C-O: methoxy radical (C[O]) + [CH2]C(CO)c1ccco1, 87.4
C-H: COCC([CH]O)c1ccco1 + hydrogen atom ([H]), 94.3
C-H: CO[CH]C(CO)c1ccco1 + hydrogen atom ([H]), 96.3
C-O: [CH2]C(COC)c1ccco1 + hydroxyl radical ([OH]), 96.5
C-H: [CH2]OCC(CO)c1ccco1 + hydrogen atom ([H]), 97.1
O-H: COCC(C[O])c1ccco1 + hydrogen atom ([H]), 106.1
C-C: COC[CH]CO + [c]1ccco1, 112.4
C-H: COCC(CO)c1cc[c]o1 + hydrogen atom ([H]), 119.8
C-H: COCC(CO)c1c[c]co1 + hydrogen atom ([H]), 119.9
C-H: COCC(CO)c1[c]cco1 + hydrogen atom ([H]), 120.1

NC(=O)C1CCCC(O)N1

C-C: N[C]=O + OC1CCC[CH]N1, 81.5
C-H: NC(=O)C1CCC[C](O)N1 + hydrogen atom ([H]), 93.0
C-O: NC(=O)C1CCC[CH]N1 + hydroxyl radical ([OH]), 94.0
N-H: NC(=O)C1CCCC(O)[N]1 + hydrogen atom ([H]), 94.2
C-H: NC(=O)C1C[CH]CC(O)N1 + hydrogen atom ([H]), 99.1
C-N: amino radical ([NH2]) + O=[C]C1CCCC(O)N1, 99.8
C-H: NC(=O)C1[CH]CCC(O)N1 + hydrogen atom ([H]), 100.1
C-H: NC(=O)C1CC[CH]C(O)N1 + hydrogen atom ([H]), 101.3
O-H: NC(=O)C1CCCC([O])N1 + hydrogen atom ([H]), 106.1
N-H: [NH]C(=O)C1CCCC(O)N1 + hydrogen atom ([H]), 113.7